# Vibrations of FC(F)C1=CCC[C@H]1[SiH3], C6H10F2Si (calculated, isolated molecules, harmonic)

Frequencies (harmonic, cm-1): 52, 89, 126, 149, 197, 239, 254, 332, 376, 497, 585, 586, 637, 654, 754, 782, 835, 871, 929, 940, 953, 960, 971, 972, 1012, 1061, 1072, 1109, 1155, 1203, 1228, 1252, 1269, 1319, 1349, 1370, 1374, 1411, 1487, 1503, 1699, 2237, 2254, 2273, 3006, 3028, 3037, 3091, 3110, 3115, 3192
Zero-point energy: 91.4 kcal/mol
Entropy at 298.15 K (vibrations below 60 cm^-1 counted as 60): 405.2 J/(mol K)
Rotational constants (GHz): 1.637, 1.247, 0.836